Enthalpies of isomers of C4H4BrF (computed, gas phase, 298.15 K, from a machine-learned potential, ±1.2 kJ/mol)

{"isomer": "F/C=C\\C=C/Br", "relative_enthalpy_kj_per_mol": 0.0}
{"isomer": "C=C(Br)/C=C/F", "relative_enthalpy_kj_per_mol": 2.8}
{"isomer": "FCC=C=CBr", "relative_enthalpy_kj_per_mol": 75.6}
{"isomer": "FCC#CCBr", "relative_enthalpy_kj_per_mol": 80.5}